# Computed conformers (gas phase, atoms numbered as in the SMILES, hydrogens last, ±0.004 eV)

## O=C(Nc1ccccc1/C=C/[C@@H]1CS[C@H]2CC[C@H]12)c1ccncc1

conformer: shape, relative energy (eV)
1: O1-C2-N3-C4 3°; C2-N3-C4-C5 6°; C8-C9-C10-C11 46°; C10-C11-C12-C13 14°; O1-C2-C19-C20 -20°, 0.000
2: O1-C2-N3-C4 3°; C2-N3-C4-C5 2°; C8-C9-C10-C11 50°; C10-C11-C12-C13 16°; O1-C2-C19-C20 158°, 0.000
3: O1-C2-N3-C4 -5°; C2-N3-C4-C5 37°; C8-C9-C10-C11 -140°; C10-C11-C12-C13 -129°; O1-C2-C19-C20 37°, 0.070
4: O1-C2-N3-C4 7°; C2-N3-C4-C5 -17°; C8-C9-C10-C11 -32°; C10-C11-C12-C13 29°; O1-C2-C19-C20 26°, 0.080
5: O1-C2-N3-C4 1°; C2-N3-C4-C5 1°; C8-C9-C10-C11 -133°; C10-C11-C12-C13 16°; O1-C2-C19-C20 157°, 0.117

## O=C(Nc1ccccc1/C=C\[C@@H]1CS[C@@H]2CC[C@@H]12)c1ccncc1

1: O1-C2-N3-C4 -4°; C2-N3-C4-C5 -1°; C8-C9-C10-C11 112°; C10-C11-C12-C13 -114°; O1-C2-C19-C20 156°, 0.000
2: O1-C2-N3-C4 -6°; C2-N3-C4-C5 29°; C8-C9-C10-C11 -125°; C10-C11-C12-C13 151°; O1-C2-C19-C20 20°, 0.063
3: O1-C2-N3-C4 2°; C2-N3-C4-C5 1°; C8-C9-C10-C11 -110°; C10-C11-C12-C13 -128°; O1-C2-C19-C20 173°, 0.065
4: O1-C2-N3-C4 7°; C2-N3-C4-C5 10°; C8-C9-C10-C11 94°; C10-C11-C12-C13 132°; O1-C2-C19-C20 35°, 0.083

## O=C(Nc1ccccc1/C=C\[C@@H]1CS[C@@H]2CC[C@H]12)c1ccncc1

1: O1-C2-N3-C4 2°; C2-N3-C4-C5 -10°; C8-C9-C10-C11 117°; C10-C11-C12-C13 -115°; O1-C2-C19-C20 157°, 0.000
2: O1-C2-N3-C4 1°; C2-N3-C4-C5 -8°; C8-C9-C10-C11 116°; C10-C11-C12-C13 -116°; O1-C2-C19-C20 -20°, 0.002
3: O1-C2-N3-C4 -2°; C2-N3-C4-C5 18°; C8-C9-C10-C11 -119°; C10-C11-C12-C13 -130°; O1-C2-C19-C20 27°, 0.023
4: O1-C2-N3-C4 -2°; C2-N3-C4-C5 -20°; C8-C9-C10-C11 -56°; C10-C11-C12-C13 -127°; O1-C2-C19-C20 155°, 0.082

## CSNC(=S)NCC(C)=O

1: C1-S2-N3-C4 -82°; S2-N3-C4-S5 175°; N3-C4-N6-C7 -179°; C4-N6-C7-C8 -178°; N6-C7-C8-C9 -179°, 0.000
2: C1-S2-N3-C4 76°; S2-N3-C4-S5 -162°; N3-C4-N6-C7 -166°; C4-N6-C7-C8 78°; N6-C7-C8-C9 -164°, 0.015
3: C1-S2-N3-C4 -85°; S2-N3-C4-S5 178°; N3-C4-N6-C7 -169°; C4-N6-C7-C8 74°; N6-C7-C8-C9 -160°, 0.079
4: C1-S2-N3-C4 -81°; S2-N3-C4-S5 171°; N3-C4-N6-C7 -179°; C4-N6-C7-C8 89°; N6-C7-C8-C9 -13°, 0.109
5: C1-S2-N3-C4 84°; S2-N3-C4-S5 -173°; N3-C4-N6-C7 177°; C4-N6-C7-C8 90°; N6-C7-C8-C9 -10°, 0.117

## CSc1ncccc1C(C)C

1: C1-S2-C3-N4 -2°; C7-C8-C9-C10 29°, 0.000
2: C1-S2-C3-N4 0°; C7-C8-C9-C10 70°, 0.019
3: C1-S2-C3-N4 0°; C7-C8-C9-C10 62°, 0.020
4: C1-S2-C3-N4 0°; C7-C8-C9-C10 -116°, 0.098

## O=C(O)COC(=O)c1cccc(S)c1

1: O1-C2-O3-H15 0°; O1-C2-C4-O5 5°; C2-C4-O5-C6 74°; C4-O5-C6-O7 4°; O5-C6-C8-C9 2°, 0.000
2: O1-C2-O3-H15 1°; O1-C2-C4-O5 -5°; C2-C4-O5-C6 -74°; C4-O5-C6-O7 -4°; O5-C6-C8-C9 177°, 0.006
3: O1-C2-O3-H15 0°; O1-C2-C4-O5 6°; C2-C4-O5-C6 74°; C4-O5-C6-O7 4°; O5-C6-C8-C9 2°, 0.011
4: O1-C2-O3-H15 2°; O1-C2-C4-O5 -169°; C2-C4-O5-C6 71°; C4-O5-C6-O7 2°; O5-C6-C8-C9 3°, 0.031
5: O1-C2-O3-H15 -2°; O1-C2-C4-O5 170°; C2-C4-O5-C6 -71°; C4-O5-C6-O7 -1°; O5-C6-C8-C9 178°, 0.041